**Effects of one substituent (computed, isolated molecules, 298.15 K, from a machine-learned potential, ±0.6 kcal/mol)**

Bond dissociation enthalpy

substituent: molecule | product | bond dissociation enthalpy (kcal/mol)
trimethylsilyl: CC(C[Si](C)(C)C)OC(=O)COC(F)(F)F | C[CH]C[Si](C)(C)C + [O]C(=O)COC(F)(F)F | 92.2
H: CC(C)OC(=O)COC(F)(F)F | C[CH]C + [O]C(=O)COC(F)(F)F | 93.5
2-hydroxyethyl: CC(CCCO)OC(=O)COC(F)(F)F | C[CH]CCCO + [O]C(=O)COC(F)(F)F | 94.4
mercapto: CC(CS)OC(=O)COC(F)(F)F | C[CH]CS + [O]C(=O)COC(F)(F)F | 91.9
chloro: CC(CCl)OC(=O)COC(F)(F)F | C[CH]CCl + [O]C(=O)COC(F)(F)F | 90.7

Proton affinity

substituent: molecule | product | proton affinity (kcal/mol)
carboxy: C=Cc1ccc2nc(C(=O)O)[nH]c2c1 | C=Cc1ccc2[nH+]c(C(=O)O)[nH]c2c1 | 222.3
acetoxy: C=Cc1ccc2nc(OC(C)=O)[nH]c2c1 | C=Cc1ccc2[nH+]c(OC(C)=O)[nH]c2c1 | 229.6
cyclopropyl: C=Cc1ccc2nc(C3CC3)[nH]c2c1 | C=Cc1ccc2[nH+]c(C3CC3)[nH]c2c1 | 233.7
dimethylamino: C=Cc1ccc2nc(N(C)C)[nH]c2c1 | C=Cc1ccc2[nH+]c(N(C)C)[nH]c2c1 | 237.8
methylthio: C=Cc1ccc2nc(SC)[nH]c2c1 | C=Cc1ccc2[nH+]c(SC)[nH]c2c1 | 229.7

substituent: molecule | product | proton affinity (kcal/mol)
chloro: COC(=O)COc1cccc(Cl)c1 | COC(=O)C[OH+]c1cccc(Cl)c1 | 193.3
dimethylamino: COC(=O)COc1cccc(N(C)C)c1 | COC(=O)C[OH+]c1cccc(N(C)C)c1 | 202.8
methyl: COC(=O)COc1cccc(C)c1 | COC(=O)C[OH+]c1cccc(C)c1 | 198.5
isopropyl: COC(=O)COc1cccc(C(C)C)c1 | COC(=O)C[OH+]c1cccc(C(C)C)c1 | 198.7
ethyl: CCc1cccc(OCC(=O)OC)c1 | CCc1cccc([OH+]CC(=O)OC)c1 | 198.6